# Conformers (calculated, gas phase, atoms numbered as in the SMILES, hydrogens last, machine-learned potential, ±0.1 kcal/mol)

## O=C(O)C[C@H](O)/C=C/Cl

conformer: shape | ΔE (kcal/mol)
1: O1-C2-O3-H10 -1°; O1-C2-C4-C5 -31°; C2-C4-C5-O6 61°; C4-C5-O6-H14 -51°; C4-C5-C7-C8 127°; hydrogen bond O6-H···O1 1.99 Å | 0.00
2: O1-C2-O3-H10 -1°; O1-C2-C4-C5 -17°; C2-C4-C5-O6 61°; C4-C5-O6-H14 -59°; C4-C5-C7-C8 -115°; hydrogen bond O6-H···O1 2.08 Å | 0.40
3: O1-C2-O3-H10 1°; O1-C2-C4-C5 6°; C2-C4-C5-O6 -60°; C4-C5-O6-H14 64°; C4-C5-C7-C8 -7°; hydrogen bond O6-H···O1 2.09 Å | 0.74
4: O1-C2-O3-H10 -1°; O1-C2-C4-C5 -32°; C2-C4-C5-O6 62°; C4-C5-O6-H14 -55°; C4-C5-C7-C8 -12°; hydrogen bond O6-H···O1 2.03 Å | 0.92
5: O1-C2-O3-H10 1°; O1-C2-C4-C5 18°; C2-C4-C5-O6 -167°; C4-C5-O6-H14 -177°; C4-C5-C7-C8 -114° | 1.21

## O=C(O)C[C@H](O)/C=C/Oc1ccccc1

1: O1-C2-O3-H16 1°; O1-C2-C4-C5 11°; C2-C4-C5-O6 -61°; C4-C5-O6-H20 60°; C4-C5-C7-C8 -115°; hydrogen bond O6-H···O1 2.08 Å | 0.00
2: O1-C2-O3-H16 1°; O1-C2-C4-C5 7°; C2-C4-C5-O6 -61°; C4-C5-O6-H20 62°; C4-C5-C7-C8 -122°; hydrogen bond O6-H···O1 2.10 Å | 0.31
3: O1-C2-O3-H16 0°; O1-C2-C4-C5 -44°; C2-C4-C5-O6 63°; C4-C5-O6-H20 -46°; C4-C5-C7-C8 122°; hydrogen bond O6-H···O1 1.99 Å | 0.38
4: O1-C2-O3-H16 -2°; O1-C2-C4-C5 -26°; C2-C4-C5-O6 62°; C4-C5-O6-H20 -60°; C4-C5-C7-C8 -7°; hydrogen bond O6-H···O1 2.08 Å | 0.87
5: O1-C2-O3-H16 -1°; O1-C2-C4-C5 -16°; C2-C4-C5-O6 62°; C4-C5-O6-H20 -62°; C4-C5-C7-C8 -123°; hydrogen bond O6-H···O1 2.10 Å | 0.89

## O=C(O)C[C@H](O)/C=C\c1ccccc1

1: O1-C2-O3-H15 -1°; O1-C2-C4-C5 -15°; C2-C4-C5-O6 61°; C4-C5-O6-H19 -62°; C4-C5-C7-C8 -142°; hydrogen bond O6-H···O1 2.09 Å | 0.00
2: O1-C2-O3-H15 1°; O1-C2-C4-C5 8°; C2-C4-C5-O6 -62°; C4-C5-O6-H19 63°; C4-C5-C7-C8 -67°; hydrogen bond O6-H···O1 2.11 Å | 0.74
3: O1-C2-O3-H15 1°; O1-C2-C4-C5 7°; C2-C4-C5-O6 -61°; C4-C5-O6-H19 63°; C4-C5-C7-C8 -88°; hydrogen bond O6-H···O1 2.11 Å | 0.84
4: O1-C2-O3-H15 1°; O1-C2-C4-C5 -48°; C2-C4-C5-O6 -67°; C4-C5-O6-H19 172°; C4-C5-C7-C8 -112° | 1.71
5: O1-C2-O3-H15 177°; O1-C2-C4-C5 -137°; C2-C4-C5-O6 -67°; C4-C5-O6-H19 175°; C4-C5-C7-C8 -112°; hydrogen bond O3-H···O6 1.82 Å | 2.10

## O=C(O)C/C=C\[C@H](O)C(F)F

1: O1-C2-O3-H12 0°; O1-C2-C4-C5 -71°; C2-C4-C5-C6 86°; C5-C6-C7-O8 -13°; C6-C7-O8-H18 -51°; hydrogen bond O8-H···O1 1.88 Å | 0.00
2: O1-C2-O3-H12 1°; O1-C2-C4-C5 58°; C2-C4-C5-C6 -89°; C5-C6-C7-O8 21°; C6-C7-O8-H18 43°; hydrogen bond O8-H···O1 1.88 Å | 0.33
3: O1-C2-O3-H12 0°; O1-C2-C4-C5 71°; C2-C4-C5-C6 -83°; C5-C6-C7-O8 3°; C6-C7-O8-H18 61°; hydrogen bond O8-H···O1 1.87 Å | 0.87
4: O1-C2-O3-H12 0°; O1-C2-C4-C5 -65°; C2-C4-C5-C6 85°; C5-C6-C7-O8 -9°; C6-C7-O8-H18 -54°; hydrogen bond O8-H···O1 1.87 Å | 0.96
5: O1-C2-O3-H12 0°; O1-C2-C4-C5 -11°; C2-C4-C5-C6 -130°; C5-C6-C7-O8 -152°; C6-C7-O8-H18 -179° | 1.91

## O=C(O)C/C=C/[C@H](O)C1CCC1

1: O1-C2-O3-H13 0°; O1-C2-C4-C5 -5°; C2-C4-C5-C6 -126°; C5-C6-C7-O8 -117°; C6-C7-O8-H19 54° | 0.00
2: O1-C2-O3-H13 0°; O1-C2-C4-C5 4°; C2-C4-C5-C6 122°; C5-C6-C7-O8 9°; C6-C7-O8-H19 58° | 0.18
3: O1-C2-O3-H13 0°; O1-C2-C4-C5 -6°; C2-C4-C5-C6 -125°; C5-C6-C7-O8 -118°; C6-C7-O8-H19 55° | 0.40
4: O1-C2-O3-H13 0°; O1-C2-C4-C5 11°; C2-C4-C5-C6 124°; C5-C6-C7-O8 -123°; C6-C7-O8-H19 55° | 0.46
5: O1-C2-O3-H13 0°; O1-C2-C4-C5 -4°; C2-C4-C5-C6 -122°; C5-C6-C7-O8 -3°; C6-C7-O8-H19 -62° | 0.59

## O=C(O)C/C=C\[C@H](O)C1CCC1

1: O1-C2-O3-H13 1°; O1-C2-C4-C5 -75°; C2-C4-C5-C6 82°; C5-C6-C7-O8 3°; C6-C7-O8-H19 -66°; hydrogen bond O8-H···O1 1.93 Å | 0.00
2: O1-C2-O3-H13 0°; O1-C2-C4-C5 -72°; C2-C4-C5-C6 84°; C5-C6-C7-O8 -1°; C6-C7-O8-H19 -63°; hydrogen bond O8-H···O1 1.92 Å | 0.77
3: O1-C2-O3-H13 -1°; O1-C2-C4-C5 -27°; C2-C4-C5-C6 74°; C5-C6-C7-O8 -104°; C6-C7-O8-H19 60°; hydrogen bond O8-H···O1 2.08 Å | 0.80
4: O1-C2-O3-H13 -1°; O1-C2-C4-C5 110°; C2-C4-C5-C6 -102°; C5-C6-C7-O8 -125°; C6-C7-O8-H19 56° | 1.43
5: O1-C2-O3-H13 -179°; O1-C2-C4-C5 113°; C2-C4-C5-C6 104°; C5-C6-C7-O8 -66°; C6-C7-O8-H19 -176°; hydrogen bond O3-H···O8 1.80 Å | 1.47